Computed enthalpies of homolysis (gas phase, 298.15 K, some bonds left out, ±0.5 kcal/mol):

**C#Cc1ccc(F)cc1-c1ccccc1**

{"bond": "C-H", "radicals_formed": "C#Cc1ccc(F)cc1-c1c[c]ccc1 + [H] (hydrogen atom)", "enthalpy_of_homolysis_kcal_per_mol": 112.7}
{"bond": "C-H", "radicals_formed": "C#Cc1ccc(F)cc1-c1[c]cccc1 + [H] (hydrogen atom)", "enthalpy_of_homolysis_kcal_per_mol": 112.7}
{"bond": "C-H", "radicals_formed": "C#Cc1ccc(F)cc1-c1cc[c]cc1 + [H] (hydrogen atom)", "enthalpy_of_homolysis_kcal_per_mol": 112.9}
{"bond": "C-H", "radicals_formed": "C#Cc1[c]cc(F)cc1-c1ccccc1 + [H] (hydrogen atom)", "enthalpy_of_homolysis_kcal_per_mol": 114.1}
{"bond": "C-H", "radicals_formed": "C#Cc1ccc(F)[c]c1-c1ccccc1 + [H] (hydrogen atom)", "enthalpy_of_homolysis_kcal_per_mol": 115.6}
{"bond": "C-H", "radicals_formed": "C#Cc1c[c]c(F)cc1-c1ccccc1 + [H] (hydrogen atom)", "enthalpy_of_homolysis_kcal_per_mol": 115.7}
{"bond": "C-C", "radicals_formed": "C#Cc1[c]cc(F)cc1 + [c]1ccccc1 (phenyl radical)", "enthalpy_of_homolysis_kcal_per_mol": 118.5}
{"bond": "C-F", "radicals_formed": "C#Cc1cc[c]cc1-c1ccccc1 + [F] (fluorine atom)", "enthalpy_of_homolysis_kcal_per_mol": 126.5}
{"bond": "C-H", "radicals_formed": "[C]#Cc1ccc(F)cc1-c1ccccc1 + [H] (hydrogen atom)", "enthalpy_of_homolysis_kcal_per_mol": 129.9}
{"bond": "C-C", "radicals_formed": "[C]#C + Fc1cc[c]c(-c2ccccc2)c1", "enthalpy_of_homolysis_kcal_per_mol": 139.3}

**O=C(NCO)NCCl**

{"bond": "C-Cl", "radicals_formed": "[CH2]NC(=O)NCO + [Cl] (chlorine atom)", "enthalpy_of_homolysis_kcal_per_mol": 79.1}
{"bond": "C-N", "radicals_formed": "[NH]C(=O)NCO + [CH2]Cl", "enthalpy_of_homolysis_kcal_per_mol": 91.5}
{"bond": "C-O", "radicals_formed": "[CH2]NC(=O)NCCl + [OH] (hydroxyl radical)", "enthalpy_of_homolysis_kcal_per_mol": 94.5}
{"bond": "C-N", "radicals_formed": "[NH]C(=O)NCCl + [CH2]O", "enthalpy_of_homolysis_kcal_per_mol": 95.2}
{"bond": "C-H", "radicals_formed": "O=C(N[CH]O)NCCl + [H] (hydrogen atom)", "enthalpy_of_homolysis_kcal_per_mol": 95.6}
{"bond": "C-H", "radicals_formed": "O=C(N[CH]Cl)NCO + [H] (hydrogen atom)", "enthalpy_of_homolysis_kcal_per_mol": 95.9}
{"bond": "C-N", "radicals_formed": "O=[C]NCO + [NH]CCl", "enthalpy_of_homolysis_kcal_per_mol": 96.5}
{"bond": "C-N", "radicals_formed": "O=[C]NCCl + [NH]CO", "enthalpy_of_homolysis_kcal_per_mol": 98.1}
{"bond": "N-H", "radicals_formed": "O=C([N]CO)NCCl + [H] (hydrogen atom)", "enthalpy_of_homolysis_kcal_per_mol": 105.4}
{"bond": "N-H", "radicals_formed": "O=C([N]CCl)NCO + [H] (hydrogen atom)", "enthalpy_of_homolysis_kcal_per_mol": 106.6}
{"bond": "O-H", "radicals_formed": "[O]CNC(=O)NCCl + [H] (hydrogen atom)", "enthalpy_of_homolysis_kcal_per_mol": 108.1}

**C#CCC1CC1S**

{"bond": "S-H", "radicals_formed": "C#CCC1CC1[S] + [H] (hydrogen atom)", "enthalpy_of_homolysis_kcal_per_mol": 83.1}
{"bond": "C-S", "radicals_formed": "C#CCC1[CH]C1 + [SH] (sulfanyl radical)", "enthalpy_of_homolysis_kcal_per_mol": 83.8}
{"bond": "C-H", "radicals_formed": "C#C[CH]C1CC1S + [H] (hydrogen atom)", "enthalpy_of_homolysis_kcal_per_mol": 86.1}
{"bond": "C-C", "radicals_formed": "C#C[CH2] + SC1[CH]C1", "enthalpy_of_homolysis_kcal_per_mol": 87.3}
{"bond": "C-H", "radicals_formed": "C#CCC1C[C]1S + [H] (hydrogen atom)", "enthalpy_of_homolysis_kcal_per_mol": 100.5}
{"bond": "C-H", "radicals_formed": "C#CC[C]1CC1S + [H] (hydrogen atom)", "enthalpy_of_homolysis_kcal_per_mol": 106.3}
{"bond": "C-H", "radicals_formed": "C#CCC1[CH]C1S + [H] (hydrogen atom)", "enthalpy_of_homolysis_kcal_per_mol": 108.7}
{"bond": "C-C", "radicals_formed": "[C]#C + [CH2]C1CC1S", "enthalpy_of_homolysis_kcal_per_mol": 121.9}
{"bond": "C-H", "radicals_formed": "[C]#CCC1CC1S + [H] (hydrogen atom)", "enthalpy_of_homolysis_kcal_per_mol": 133.3}

**CC(CC(=O)O)C1CC1**

{"bond": "C-C", "radicals_formed": "C[CH]C1CC1 + [CH2]C(=O)O", "enthalpy_of_homolysis_kcal_per_mol": 83.6}
{"bond": "C-C", "radicals_formed": "[CH3] (methyl radical) + O=C(O)C[CH]C1CC1", "enthalpy_of_homolysis_kcal_per_mol": 88.0}
{"bond": "C-C", "radicals_formed": "[CH2]C(C)C1CC1 + O=[C]O", "enthalpy_of_homolysis_kcal_per_mol": 93.6}
{"bond": "C-H", "radicals_formed": "CC([CH]C(=O)O)C1CC1 + [H] (hydrogen atom)", "enthalpy_of_homolysis_kcal_per_mol": 94.7}
{"bond": "C-H", "radicals_formed": "C[C](CC(=O)O)C1CC1 + [H] (hydrogen atom)", "enthalpy_of_homolysis_kcal_per_mol": 96.5}
{"bond": "C-C", "radicals_formed": "C[CH]CC(=O)O + [CH]1CC1", "enthalpy_of_homolysis_kcal_per_mol": 97.9}
{"bond": "C-H", "radicals_formed": "[CH2]C(CC(=O)O)C1CC1 + [H] (hydrogen atom)", "enthalpy_of_homolysis_kcal_per_mol": 102.2}
{"bond": "C-H", "radicals_formed": "CC(CC(=O)O)[C]1CC1 + [H] (hydrogen atom)", "enthalpy_of_homolysis_kcal_per_mol": 106.6}
{"bond": "C-H", "radicals_formed": "CC(CC(=O)O)C1[CH]C1 + [H] (hydrogen atom)", "enthalpy_of_homolysis_kcal_per_mol": 109.0}
{"bond": "O-H", "radicals_formed": "CC(CC([O])=O)C1CC1 + [H] (hydrogen atom)", "enthalpy_of_homolysis_kcal_per_mol": 109.2}
{"bond": "C-O", "radicals_formed": "CC(C[C]=O)C1CC1 + [OH] (hydroxyl radical)", "enthalpy_of_homolysis_kcal_per_mol": 109.3}

**CC(C)(C)CC=S**

{"bond": "C-C", "radicals_formed": "C[C](C)C (tert-butyl radical) + [CH2]C=S", "enthalpy_of_homolysis_kcal_per_mol": 67.1}
{"bond": "C-H", "radicals_formed": "CC(C)(C)[CH]C=S + [H] (hydrogen atom)", "enthalpy_of_homolysis_kcal_per_mol": 78.7}
{"bond": "C-C", "radicals_formed": "[CH2]C(C)(C)C + [CH]=S", "enthalpy_of_homolysis_kcal_per_mol": 85.3}
{"bond": "C-C", "radicals_formed": "[CH3] (methyl radical) + C[C](C)CC=S", "enthalpy_of_homolysis_kcal_per_mol": 86.2}
{"bond": "C-H", "radicals_formed": "CC(C)(C)C[C]=S + [H] (hydrogen atom)", "enthalpy_of_homolysis_kcal_per_mol": 90.5}
{"bond": "C-H", "radicals_formed": "[CH2]C(C)(C)CC=S + [H] (hydrogen atom)", "enthalpy_of_homolysis_kcal_per_mol": 101.9}

**C=CC(NC=CB(O)O)C(=O)OC**

{"bond": "C-N", "radicals_formed": "C=C[CH]C(=O)OC + [NH]C=CB(O)O", "enthalpy_of_homolysis_kcal_per_mol": 55.0}
{"bond": "C-C", "radicals_formed": "C=C[CH]NC=CB(O)O + CO[C]=O", "enthalpy_of_homolysis_kcal_per_mol": 68.3}
{"bond": "C-H", "radicals_formed": "C=C[C](NC=CB(O)O)C(=O)OC + [H] (hydrogen atom)", "enthalpy_of_homolysis_kcal_per_mol": 75.6}
{"bond": "C-C", "radicals_formed": "[CH]=C (vinyl radical) + COC(=O)[CH]NC=CB(O)O", "enthalpy_of_homolysis_kcal_per_mol": 78.0}
{"bond": "N-H", "radicals_formed": "C=CC([N]C=CB(O)O)C(=O)OC + [H] (hydrogen atom)", "enthalpy_of_homolysis_kcal_per_mol": 90.1}
{"bond": "C-H", "radicals_formed": "[CH2]OC(=O)C(C=C)NC=CB(O)O + [H] (hydrogen atom)", "enthalpy_of_homolysis_kcal_per_mol": 100.4}
{"bond": "C-O", "radicals_formed": "C=CC([C]=O)NC=CB(O)O + C[O] (methoxy radical)", "enthalpy_of_homolysis_kcal_per_mol": 100.9}
{"bond": "C-N", "radicals_formed": "C=CC([NH])C(=O)OC + [CH]=CB(O)O", "enthalpy_of_homolysis_kcal_per_mol": 102.2}
{"bond": "C-H", "radicals_formed": "C=CC(NC=[C]B(O)O)C(=O)OC + [H] (hydrogen atom)", "enthalpy_of_homolysis_kcal_per_mol": 107.2}
{"bond": "C-H", "radicals_formed": "C=CC(N[C]=CB(O)O)C(=O)OC + [H] (hydrogen atom)", "enthalpy_of_homolysis_kcal_per_mol": 108.0}
{"bond": "C-H", "radicals_formed": "C=[C]C(NC=CB(O)O)C(=O)OC + [H] (hydrogen atom)", "enthalpy_of_homolysis_kcal_per_mol": 110.0}
{"bond": "C-H", "radicals_formed": "[CH]=CC(NC=CB(O)O)C(=O)OC + [H] (hydrogen atom)", "enthalpy_of_homolysis_kcal_per_mol": 110.7}
{"bond": "O-H", "radicals_formed": "C=CC(NC=CB([O])O)C(=O)OC + [H] (hydrogen atom)", "enthalpy_of_homolysis_kcal_per_mol": 115.3}
{"bond": "C-B", "radicals_formed": "[CH]=CNC(C=C)C(=O)OC + O[B]O", "enthalpy_of_homolysis_kcal_per_mol": 120.2}
{"bond": "B-O", "radicals_formed": "C=CC(NC=C[B]O)C(=O)OC + [OH] (hydroxyl radical)", "enthalpy_of_homolysis_kcal_per_mol": 148.6}

**FC(F)C1CC2OCCCC2CN1**

{"bond": "C-C", "radicals_formed": "F[CH]F + [CH]1CC2OCCCC2CN1", "enthalpy_of_homolysis_kcal_per_mol": 89.1}
{"bond": "C-H", "radicals_formed": "FC(F)[C]1CC2OCCCC2CN1 + [H] (hydrogen atom)", "enthalpy_of_homolysis_kcal_per_mol": 91.0}
{"bond": "C-H", "radicals_formed": "FC(F)C1CC2OCCCC2[CH]N1 + [H] (hydrogen atom)", "enthalpy_of_homolysis_kcal_per_mol": 92.5}
{"bond": "C-H", "radicals_formed": "FC(F)C1C[C]2OCCCC2CN1 + [H] (hydrogen atom)", "enthalpy_of_homolysis_kcal_per_mol": 94.9}
{"bond": "C-H", "radicals_formed": "FC(F)C1CC2O[CH]CCC2CN1 + [H] (hydrogen atom)", "enthalpy_of_homolysis_kcal_per_mol": 96.2}
{"bond": "N-H", "radicals_formed": "FC(F)C1CC2OCCCC2C[N]1 + [H] (hydrogen atom)", "enthalpy_of_homolysis_kcal_per_mol": 96.7}
{"bond": "C-H", "radicals_formed": "FC(F)C1CC2OCC[CH]C2CN1 + [H] (hydrogen atom)", "enthalpy_of_homolysis_kcal_per_mol": 99.5}
{"bond": "C-H", "radicals_formed": "FC(F)C1CC2OCCC[C]2CN1 + [H] (hydrogen atom)", "enthalpy_of_homolysis_kcal_per_mol": 100.0}
{"bond": "C-H", "radicals_formed": "FC(F)C1CC2OC[CH]CC2CN1 + [H] (hydrogen atom)", "enthalpy_of_homolysis_kcal_per_mol": 100.3}
{"bond": "C-H", "radicals_formed": "FC(F)C1[CH]C2OCCCC2CN1 + [H] (hydrogen atom)", "enthalpy_of_homolysis_kcal_per_mol": 102.0}
{"bond": "C-H", "radicals_formed": "F[C](F)C1CC2OCCCC2CN1 + [H] (hydrogen atom)", "enthalpy_of_homolysis_kcal_per_mol": 102.7}
{"bond": "C-F", "radicals_formed": "[F] (fluorine atom) + F[CH]C1CC2OCCCC2CN1", "enthalpy_of_homolysis_kcal_per_mol": 122.4}

**C=CC=CC1CO1**

{"bond": "C-H", "radicals_formed": "C=CC=C[C]1CO1 + [H] (hydrogen atom)", "enthalpy_of_homolysis_kcal_per_mol": 88.1}
{"bond": "C-H", "radicals_formed": "C=[C]C=CC1CO1 + [H] (hydrogen atom)", "enthalpy_of_homolysis_kcal_per_mol": 101.0}
{"bond": "C-H", "radicals_formed": "C=C[C]=CC1CO1 + [H] (hydrogen atom)", "enthalpy_of_homolysis_kcal_per_mol": 102.8}
{"bond": "C-H", "radicals_formed": "C=CC=CC1[CH]O1 + [H] (hydrogen atom)", "enthalpy_of_homolysis_kcal_per_mol": 103.6}
{"bond": "C-C", "radicals_formed": "[CH]=CC=C + [CH]1CO1", "enthalpy_of_homolysis_kcal_per_mol": 109.0}
{"bond": "C-H", "radicals_formed": "C=CC=[C]C1CO1 + [H] (hydrogen atom)", "enthalpy_of_homolysis_kcal_per_mol": 110.7}
{"bond": "C-H", "radicals_formed": "[CH]=CC=CC1CO1 + [H] (hydrogen atom)", "enthalpy_of_homolysis_kcal_per_mol": 112.6}
{"bond": "C-C", "radicals_formed": "[CH]=C (vinyl radical) + [CH]=CC1CO1", "enthalpy_of_homolysis_kcal_per_mol": 117.4}